## Computed acidities of ON=C(COC(F)(F)F)c1ccc(Cl)cc1 (isolated molecules, 298.15 K, from a machine-learned potential, ±3 kJ/mol)

ion formed                       atom  deprotonation enthalpy (kJ/mol)
[O-]N=C(COC(F)(F)F)c1ccc(Cl)cc1  O     1410.4